## Electron affinities of radicals, calculated (isolated molecules, 298.15 K, machine-learned potential, ±0.5 kcal/mol)

radical	anion	electron affinity (kcal/mol)
[O]Cc1cc(C2CC2)on1	[O-]Cc1cc(C2CC2)on1	51.3
[O]Cc1cc(Cc2ccccc2)on1	[O-]Cc1cc(Cc2ccccc2)on1	52.8
[O]Cc1cc(Cc2ccccc2)no1	[O-]Cc1cc(Cc2ccccc2)no1	56.6
[O]Cc1cc(Cl)on1	[O-]Cc1cc(Cl)on1	58.1
[O]Cc1cc(-c2ccncc2)no1	[O-]Cc1cc(-c2ccncc2)no1	62.3
[O]Cc1cc(C(F)(F)F)no1	[O-]Cc1cc(C(F)(F)F)no1	64.8